Heats of reaction (calculated, isolated molecules, 298.15 K, ±0.5 to 1 kcal/mol)

| reaction | heat of reaction (kcal/mol) | ΔG (kcal/mol) | log10 K |
| --- | --- | --- | --- |
| C#CCC([SiH3])=NO + hydrogen, [H][H] ⇌ C#CCC([SiH3])NO | -12.3 | -3.8 | 2.8 |
| C#CCC([SiH3])=NO + methane, C ⇌ propyne, C#CC + CC([SiH3])=NO | 0.9 | -0.4 | 0.3 |
| C#CCC([SiH3])=NO + methane, C ⇌ acetylene, C#C + CCC([SiH3])=NO | 6.1 | 6.1 | -4.5 |
| C#CCC([SiH3])=NO + chlorine, ClCl ⇌ C#CC(Cl)C([SiH3])=NO + hydrogen chloride, Cl | -25.2 | -24.7 | 18.1 |
| O=[N+]([O-])c1c[nH]c(F)n1 + 3 hydrogen, [H][H] ⇌ Nc1c[nH]c(F)n1 + 2 water, O | -112.4 | -109.5 | 80.2 |
| O=[N+]([O-])c1c[nH]c(F)n1 + nitric acid, O[N+](=O)[O-] ⇌ O=[N+]([O-])c1nc(F)[nH]c1[N+](=O)[O-] + water, O | -16.6 | -15.3 | 11.2 |
| O=[N+]([O-])c1c[nH]c(F)n1 + chlorine, ClCl ⇌ O=[N+]([O-])c1nc(F)[nH]c1Cl + hydrogen chloride, Cl | -22.3 | -21.8 | 16.0 |
| CC(=O)C=CC(C=O)C1CO1 + hydrogen cyanide, C#N ⇌ CC(O)(C#N)C=CC(C=O)C1CO1 | -7.5 | 4.3 | -3.2 |
| CC(=O)C=CC(C=O)C1CO1 + methanol, CO ⇌ COC(C)(O)C=CC(C=O)C1CO1 | -6.8 | 6.7 | -4.9 |
| CC(=O)C=CC(C=O)C1CO1 + methane, C ⇌ CC=CC(C=O)C1CO1 + acetaldehyde, CC=O | 9.4 | 7.1 | -5.2 |
| CC(=O)C=CC(C=O)C1CO1 + hydrogen cyanide, C#N ⇌ CC(=O)C=CC(C(O)C#N)C1CO1 | -16.0 | -4.1 | 3.0 |
| Cc1ccc(-c2cccc(P(C)(C)=O)c2)cc1 + chlorine, ClCl ⇌ CP(C)(=O)c1cccc(-c2ccc(CCl)cc2)c1 + hydrogen chloride, Cl | -27.2 | -25.9 | 19.0 |
| Cc1ccc(-c2cccc(P(C)(C)=O)c2)cc1 + chlorine, ClCl ⇌ Cc1ccc(-c2cc(Cl)cc(P(C)(C)=O)c2)cc1 + hydrogen chloride, Cl | -29.3 | -28.8 | 21.1 |
| Cc1ccc(-c2cccc(P(C)(C)=O)c2)cc1 + chlorine, ClCl ⇌ Cc1ccc(-c2cccc(P(C)(=O)CCl)c2)cc1 + hydrogen chloride, Cl | -24.7 | -23.8 | 17.5 |
| Cc1ccc(-c2cccc(P(C)(C)=O)c2)cc1 + nitric acid, O[N+](=O)[O-] ⇌ Cc1ccc(-c2cc([N+](=O)[O-])cc(P(C)(C)=O)c2)cc1 + water, O | -30.4 | -29.0 | 21.2 |
| CP(C)C=C(O)CC1CO1 + bromine, BrBr ⇌ CP(C)C(Br)C(O)(Br)CC1CO1 | -24.9 | -12.1 | 8.9 |
| CP(C)C=C(O)CC1CO1 + hydrogen, [H][H] ⇌ CP(C)CC(O)CC1CO1 | -21.3 | -12.3 | 9.0 |
| CP(C)C=C(O)CC1CO1 + chlorine, ClCl ⇌ CP(C)C=C(O)CC1OC1Cl + hydrogen chloride, Cl | -30.9 | -30.1 | 22.0 |
| CP(C)C=C(O)CC1CO1 + methane, C ⇌ ethyloxirane, CCC1CO1 + CP(C)C=CO | 7.7 | 5.5 | -4.1 |
| CC(=O)NCC(N)Cc1ccccc1 + methane, C ⇌ CC(=O)NCC(C)N + toluene, Cc1ccccc1 | 3.7 | -0.2 | 0.1 |
| CC(=O)NCC(N)Cc1ccccc1 + chlorine, ClCl ⇌ CC(=O)NCC(N)Cc1ccc(Cl)cc1 + hydrogen chloride, Cl | -28.9 | -29.0 | 21.2 |
| CC(=O)NCC(N)Cc1ccccc1 + chlorine, ClCl ⇌ CC(=O)NCC(N)C(Cl)c1ccccc1 + hydrogen chloride, Cl | -29.4 | -28.7 | 21.0 |
| CC(=O)NCC(N)Cc1ccccc1 + methane, C ⇌ CCNC(C)=O + NCCc1ccccc1 | 7.8 | 4.2 | -3.1 |